## Reaction energies, calculated (isolated molecules, 298.15 K, ±0.5 kcal/mol)

reaction	heat of reaction (kcal/mol)	Gibbs energy of reaction (kcal/mol)
O=C(CBr)NCF + methane (C) -> bromoethane (CCBr) + O=CNCF	6.6	4.7
O=C(CBr)NCF + methane (C) -> bromomethane (CBr) + CC(=O)NCF	1.6	-0.2
O=C(CBr)NCF + chlorine (ClCl) -> O=C(CBr)NC(F)Cl + hydrogen chloride (Cl)	-28.7	-28.1
O=C(CBr)NCF + ammonia (N) -> NCC(=O)NCF + hydrogen bromide (Br)	1.2	1.9
O=C(CBr)NCF + water (O) -> NCF + O=C(O)CBr	4.2	3.1
O=C(CBr)NCF + hydrogen chloride (Cl) -> O=C(CCl)NCF + hydrogen bromide (Br)	1.9	1.8
O=C(CBr)NCF + chlorine (ClCl) -> O=C(NCF)C(Cl)Br + hydrogen chloride (Cl)	-23.1	-22.4